Reaction energies (computed, isolated molecules, 298.15 K, ±0.8 kcal/mol):

reaction: heat of reaction (kcal/mol)
O=C(NC(Cl)C(F)(F)F)c1ccccc1 + nitric acid (O[N+](=O)[O-]) = O=C(NC(Cl)C(F)(F)F)c1cccc([N+](=O)[O-])c1 + water (O): -29.1
O=C(NC(Cl)C(F)(F)F)c1ccccc1 + chlorine (ClCl) = O=C(NC(Cl)C(F)(F)F)c1ccccc1Cl + hydrogen chloride (Cl): -26.9
O=C(NC(Cl)C(F)(F)F)c1ccccc1 + water (O) = NC(Cl)C(F)(F)F + benzoic acid (O=C(O)c1ccccc1): 0.5
O=C(NC(Cl)C(F)(F)F)c1ccccc1 + nitric acid (O[N+](=O)[O-]) = O=C(NC(Cl)C(F)(F)F)c1ccc([N+](=O)[O-])cc1 + water (O): -28.4
O=C(NC(Cl)C1CC1)c1ccccc1 + chlorine (ClCl) = O=C(NC(Cl)C1CC1)c1ccc(Cl)cc1 + hydrogen chloride (Cl): -29.2
O=C(NC(Cl)C1CC1)c1ccccc1 + methane (C) = methylcyclopropane (CC1CC1) + O=C(NCCl)c1ccccc1: 6.8
O=C(NC(Cl)C1CC1)c1ccccc1 = O=C(NC=C1CC1)c1ccccc1 + hydrogen chloride (Cl): 23.1
O=C(NC(Cl)C1CC1)c1ccccc1 + hydrogen ([H][H]) = CC(C)C(Cl)NC(=O)c1ccccc1: -38.3
O=C(NC(Cl)CO)c1ccccc1 + chlorine (ClCl) = O=C(NC(Cl)CO)c1ccccc1Cl + hydrogen chloride (Cl): -24.5
O=C(NC(Cl)CO)c1ccccc1 = O=C(NC=CO)c1ccccc1 + hydrogen chloride (Cl): 10.3
O=C(NC(Cl)CO)c1ccccc1 = C=C(Cl)NC(=O)c1ccccc1 + water (O): 12.3
O=C(NC(Cl)CO)c1ccccc1 + nitric acid (O[N+](=O)[O-]) = O=C(NC(Cl)CO)c1ccccc1[N+](=O)[O-] + water (O): -24.4